Calculated bond lengths and angles (gas phase, atoms numbered as in the SMILES, hydrogens last)

C=C[C@H](F)c1ccccc1

{"bond": "C1=C2", "length_angstrom": 1.331}
{"bond": "C2-C3", "length_angstrom": 1.494}
{"bond": "C3-F4", "length_angstrom": 1.393}
{"bond": "C3-C5", "length_angstrom": 1.508}
{"bond": "C5:C6", "length_angstrom": 1.394}
{"bond": "C6:C7", "length_angstrom": 1.388}
{"bond": "C7:C8", "length_angstrom": 1.392}
{"bond": "C8:C9", "length_angstrom": 1.389}
{"bond": "C9:C10", "length_angstrom": 1.392}
{"bond": "C10:C5", "length_angstrom": 1.391}

{"angle": "C1-C2-C3", "value_degrees": 123.0}
{"angle": "C2-C3-F4", "value_degrees": 108.4}
{"angle": "C2-C3-C5", "value_degrees": 112.2}
{"angle": "F4-C3-C5", "value_degrees": 109.4}
{"angle": "C3-C5-C6", "value_degrees": 119.1}
{"angle": "C3-C5-C10", "value_degrees": 121.3}
{"angle": "C6-C5-C10", "value_degrees": 119.6}
{"angle": "C5-C6-C7", "value_degrees": 120.4}
{"angle": "C6-C7-C8", "value_degrees": 120.0}
{"angle": "C7-C8-C9", "value_degrees": 119.7}
{"angle": "C8-C9-C10", "value_degrees": 120.3}
{"angle": "C9-C10-C5", "value_degrees": 120.0}

C=C[C@H](OC/C=C\C(=C)C)c1ccco1

{"bond": "C1=C2", "length_angstrom": 1.330}
{"bond": "C2-C3", "length_angstrom": 1.498}
{"bond": "C3-O4", "length_angstrom": 1.424}
{"bond": "O4-C5", "length_angstrom": 1.424}
{"bond": "C5-C6", "length_angstrom": 1.499}
{"bond": "C6=C7", "length_angstrom": 1.343}
{"bond": "C7-C8", "length_angstrom": 1.467}
{"bond": "C8=C9", "length_angstrom": 1.343}
{"bond": "C8-C10", "length_angstrom": 1.502}
{"bond": "C3-C11", "length_angstrom": 1.493}
{"bond": "C11:C12", "length_angstrom": 1.357}
{"bond": "C12:C13", "length_angstrom": 1.433}
{"bond": "C13:C14", "length_angstrom": 1.355}
{"bond": "C14:O15", "length_angstrom": 1.359}
{"bond": "O15:C11", "length_angstrom": 1.363}

{"angle": "C1-C2-C3", "value_degrees": 123.1}
{"angle": "C2-C3-O4", "value_degrees": 106.3}
{"angle": "C2-C3-C11", "value_degrees": 111.8}
{"angle": "O4-C3-C11", "value_degrees": 112.3}
{"angle": "C3-O4-C5", "value_degrees": 113.8}
{"angle": "O4-C5-C6", "value_degrees": 110.9}
{"angle": "C5-C6-C7", "value_degrees": 130.6}
{"angle": "C6-C7-C8", "value_degrees": 131.3}
{"angle": "C7-C8-C9", "value_degrees": 117.7}
{"angle": "C7-C8-C10", "value_degrees": 122.2}
{"angle": "C9-C8-C10", "value_degrees": 120.1}
{"angle": "C3-C11-C12", "value_degrees": 132.4}
{"angle": "C3-C11-O15", "value_degrees": 117.3}
{"angle": "C12-C11-O15", "value_degrees": 110.2}

glycerol (OCC(O)CO)

{"bond": "O1-C2", "length_angstrom": 1.419}
{"bond": "C2-C3", "length_angstrom": 1.522}
{"bond": "C3-O4", "length_angstrom": 1.419}
{"bond": "C3-C5", "length_angstrom": 1.519}
{"bond": "C5-O6", "length_angstrom": 1.425}

{"angle": "O1-C2-C3", "value_degrees": 111.1}
{"angle": "C2-C3-O4", "value_degrees": 109.9}
{"angle": "C2-C3-C5", "value_degrees": 112.7}
{"angle": "O4-C3-C5", "value_degrees": 109.3}
{"angle": "C3-C5-O6", "value_degrees": 111.6}